# Computed tautomeric equilibria (gas phase, 298.15 K, ±0.4 kcal/mol)

tautomer A: tautomer B; ΔH (A to B) (kcal/mol); ΔG (A to B) (kcal/mol); B at equilibrium (%)
C#CCCN=C(C)O: C#CCCNC(C)=O; -13.6; -13.4; >99
C#CCCNC(=C)O: C#CCCNC(C)=O; -25.1; -26.1; >99